## Calculated electron affinities of radicals (isolated molecules, 298.15 K, ±2 kJ/mol)

radical: anion | electron affinity (kJ/mol)
C#CC[CH]C(=O)N(C)CCOC: C#CC[CH-]C(=O)N(C)CCOC | 170
C#C[CH]C(=O)N(C)CS: C#C[CH-]C(=O)N(C)CS | 208
C#C[CH]C(=O)N(C)C[N+](=O)[O-]: C#C[CH-]C(=O)N(C)C[N+](=O)[O-] | 233
C#CCC(=O)N(C)[CH]S(C)(=O)=O: C#CCC(=O)N(C)[CH-]S(C)(=O)=O | 238
C#C[CH]C(=O)N(C)CS(C)(=O)=O: C#C[CH-]C(=O)N(C)CS(C)(=O)=O | 242
C#CCC(=O)N(C)CS([CH2])(=O)=O: C#CCC(=O)N(C)CS([CH2-])(=O)=O | 259
C#CCC(=O)N(C)C[S]: C#CCC(=O)N(C)C[S-] | 262
[C]#CCCC(=O)N(C)CCOC: [C-]#CCCC(=O)N(C)CCOC | 296
[C]#CCC(=O)N(C)C[N+](=O)[O-]: [C-]#CCC(=O)N(C)C[N+](=O)[O-] | 354
[C]#CCC(=O)N(C)CS: [C-]#CCC(=O)N(C)CS | 354
[C]#CCC(=O)N(C)CS(C)(=O)=O: [C-]#CCC(=O)N(C)CS(C)(=O)=O | 360